Calculated isomers of C11H16S (isolated molecules, 298.15 K, ±2 kJ/mol):

| isomer | relative enthalpy (kJ/mol) |
| --- | --- |
| C#C[C@@H]1CCC[C@@H]2SCCC[C@@H]12 | 148 |
| CC(C)(C)[C@@H]1C[C@H]1c1cccs1 | 108 |
| C/C(=C\C(C)(C)C)c1cccs1 | 82 |
| C=C(C)c1ccc(C(C)(C)C)s1 | 56 |
| CC[C@@H]1CC[C@H](c2cccs2)C1 | 37 |
| CSCCCCc1ccccc1 | 32 |
| CCCCc1cccc(SC)c1 | 28 |
| CSC[C@@H](C)Cc1ccccc1 | 26 |
| C[C@@H](S)CCCc1ccccc1 | 19 |
| CSC(C)(C)Cc1ccccc1 | 19 |
| C[C@H]1CC[C@H](c2cccs2)CC1 | 9 |
| Cc1ccc(C(C)(C)C)cc1S | 0 |